**Geometry of FC(F)(F)OCn1cccn1, C5H5F3N2O, calculated (gas phase, Å, at the energy minimum)**

16
FC(F)(F)OCn1cccn1
H -1.0296 -3.0686 0.5576
O 0.1667 1.8826 -0.5147
C 0.6350 -1.8555 1.4546
H 1.7147 0.8856 -1.2552
F -1.4311 3.2672 -0.1026
C -1.1724 2.0097 -0.4150
N -0.4365 -1.3718 -0.4840
H 0.9157 -2.3567 2.3624
C 1.1831 -0.7110 0.9336
F -1.6929 1.2314 0.5295
C -0.3656 -2.2221 0.5288
F -1.7957 1.7195 -1.5575
H 1.9656 -0.0624 1.2857
C 0.6656 0.6712 -1.0846
N 0.5246 -0.4579 -0.2265
H 0.1528 0.4388 -2.0121

Rotational constants (GHz): 2.547, 0.724, 0.706